**Tautomeric equilibria (computed, isolated molecules, 298.15 K, ±2 kJ/mol)**

| tautomer A | tautomer B | ΔH (A to B) (kJ/mol) | ΔG (A to B) (kJ/mol) |
| --- | --- | --- | --- |
| N=C(O)C(=N)C(O)OCS | NC(=O)C(N)C(=O)OCS | -142.7 | -142.9 |
| NC(O)=C(N)C(=O)OCS | NC(=O)C(N)C(=O)OCS | -23.6 | -24.8 |
| NC(=O)C(N)=C(O)OCS | NC(=O)C(N)C(=O)OCS | -33.8 | -36.2 |
| N=C(C(N)=O)C(O)OCS | NC(=O)C(N)C(=O)OCS | -77.2 | -77.9 |
| N=C(C(N)=O)C(O)OCc1ccccc1 | NC(=O)C(N)C(=O)OCc1ccccc1 | -79.8 | -82.3 |
| N=C(O)C(=N)C(O)OCc1ccccc1 | NC(=O)C(N)C(=O)OCc1ccccc1 | -135.2 | -137.8 |
| N=C(C(=O)OCc1ccccc1)C(N)O | NC(=O)C(N)C(=O)OCc1ccccc1 | -94.2 | -96.0 |
| NC(O)=C(N)C(=O)OCc1ccccc1 | NC(=O)C(N)C(=O)OCc1ccccc1 | -22.8 | -27.2 |
| NC(=O)COC(O)=C(N)C(=O)O | NC(=O)COC(=O)C(N)C(=O)O | -56.2 | -56.7 |
| N=C(C(=O)OCC(N)=O)C(O)O | NC(=O)COC(=O)C(N)C(=O)O | -95.2 | -92.6 |
| N=C(O)COC(=O)C(=N)C(O)O | NC(=O)COC(=O)C(N)C(=O)O | -151.8 | -149.4 |
| N=C(O)COC(O)C(=N)C(=O)O | NC(=O)COC(=O)C(N)C(=O)O | -148.8 | -147.2 |